**Computed conformers of N#CC/C(O)=C\C(=O)Cc1ccc([N+](=O)[O-])cc1 (isolated molecules, atoms numbered as in the SMILES, hydrogens last, machine-learned potential, ±0.1 kcal/mol)**

| conformer | shape | ΔE (kcal/mol) |
| --- | --- | --- |
| 1 | C2-C3-C4-O5 1°; C3-C4-O5-H21 -1°; C4-C6-C7-O8 0°; C6-C7-C9-C10 -79°; C7-C9-C10-C11 111° | 0.00 |
| 2 | C2-C3-C4-O5 -111°; C3-C4-O5-H21 178°; C4-C6-C7-O8 16°; C6-C7-C9-C10 64°; C7-C9-C10-C11 49° | 0.92 |
| 3 | C2-C3-C4-O5 -66°; C3-C4-O5-H21 178°; C4-C6-C7-O8 5°; C6-C7-C9-C10 -70°; C7-C9-C10-C11 -65° | 1.18 |